# Bond dissociation enthalpy by substituent (calculated, gas phase, 298.15 K, from a machine-learned potential, ±0.6 kcal/mol)

| substituent | molecule | product | bond dissociation enthalpy (kcal/mol) |
| --- | --- | --- | --- |
| vinyl | C=CCNC(=O)NCC=O | [CH2]C=C + [NH]C(=O)NCC=O | 76.7 |
| acetyl | CC(=O)CNC(=O)NCC=O | [CH2]C(C)=O + [NH]C(=O)NCC=O | 87.2 |
| carboxy | O=CCNC(=O)NCC(=O)O | [NH]C(=O)NCC=O + [CH2]C(=O)O | 87.6 |
| cyclopropyl | O=CCNC(=O)NCC1CC1 | [NH]C(=O)NCC=O + [CH2]C1CC1 | 89.1 |
| chloro | O=CCNC(=O)NCCl | [NH]C(=O)NCC=O + [CH2]Cl | 91.3 |
| tert-butyl | CC(C)(C)CNC(=O)NCC=O | [CH2]C(C)(C)C + [NH]C(=O)NCC=O | 92.8 |
| methylsulfonyl | CS(=O)(=O)CNC(=O)NCC=O | [CH2]S(C)(=O)=O + [NH]C(=O)NCC=O | 95.7 |
| acetoxy | CC(=O)OCNC(=O)NCC=O | [CH2]OC(C)=O + [NH]C(=O)NCC=O | 95.8 |

| substituent | molecule | product | bond dissociation enthalpy (kcal/mol) |
| --- | --- | --- | --- |
| phenyl | CN(C=O)Cc1ccccc1 | [CH2]N(C=O)Cc1ccccc1 + [H] | 94.2 |
| 4-(trifluoromethyl)phenyl | CN(C=O)Cc1ccc(C(F)(F)F)cc1 | [CH2]N(C=O)Cc1ccc(C(F)(F)F)cc1 + [H] | 94.2 |
| 4-nitrophenyl | CN(C=O)Cc1ccc([N+](=O)[O-])cc1 | [CH2]N(C=O)Cc1ccc([N+](=O)[O-])cc1 + [H] | 94.3 |
| cyanomethyl | CN(C=O)CCC#N | [CH2]N(C=O)CCC#N + [H] | 94.6 |
| carbamoyl | CN(C=O)CC(N)=O | [CH2]N(C=O)CC(N)=O + [H] | 94.6 |
| methoxycarbonyl | COC(=O)CN(C)C=O | [CH2]N(C=O)CC(=O)OC + [H] | 95.0 |
| cyano | CN(C=O)CC#N | [CH2]N(C=O)CC#N + [H] | 95.2 |
| chloro | CN(C=O)CCl | [CH2]N(C=O)CCl + [H] | 95.5 |